A molecule relaxed and distorted, calculated positions (Å). Atoms in the order of the SMILES, hydrogens last

O=[N+]([O-])[C@@H](O)/C=C/C(F)F:

6.23 eV higher:
Positions:
O1 0.32 -1.45 2.62
N2 -0.45 -1.65 1.68
O3 -1.61 -1.94 1.57
C4 0.48 -1.45 0.30
O5 -0.49 -2.02 -0.61
C6 0.42 0.16 0.23
C7 -0.09 0.82 -0.85
C8 0.25 2.36 -1.03
F9 -1.03 2.76 -1.09
F10 0.87 2.67 -2.07
H11 1.17 -1.74 0.38
H12 -1.28 -1.78 -0.47
H13 0.94 0.51 1.03
H14 -0.49 0.22 -1.66
H15 0.73 2.71 -0.12

Relaxed:
Positions:
O1 0.35 -1.48 2.65
N2 -0.34 -1.64 1.66
O3 -1.53 -1.93 1.64
C4 0.32 -1.38 0.31
O5 -0.41 -1.98 -0.69
C6 0.47 0.11 0.19
C7 0.01 0.79 -0.85
C8 0.17 2.26 -0.95
F9 -1.05 2.85 -1.07
F10 0.87 2.57 -2.07
H11 1.29 -1.87 0.39
H12 -1.34 -1.92 -0.44
H13 0.99 0.60 1.01
H14 -0.50 0.30 -1.67
H15 0.68 2.71 -0.10